Calculated heats of reaction (gas phase, 298.15 K, ±2 to 5 kJ/mol)

| reaction | type | reaction enthalpy (kJ/mol) |
| --- | --- | --- |
| Cc1ccc(C(=O)Oc2c(N)cccc2S(N)(=O)=O)[nH]1 + O[N+](=O)[O-] (nitric acid) → Cc1[nH]c(C(=O)Oc2c(N)cccc2S(N)(=O)=O)cc1[N+](=O)[O-] + O (water) | nitration of the aromatic ring with nitric acid | -122 |
| Cc1ccc(C(=O)Oc2c(N)cccc2S(N)(=O)=O)[nH]1 + C (methane) → Cc1ccc(C)[nH]1 + Nc1cccc(S(N)(=O)=O)c1OC=O | exchange of groups with methane | 67 |
| Cc1ccc(C(=O)Oc2c(N)cccc2S(N)(=O)=O)[nH]1 + O (water) → Cc1ccc(C(=O)O)[nH]1 + Nc1cccc(S(N)(=O)=O)c1O | hydrolysis of the C(=O)-O bond | -17 |
| Cc1ccc(C(=O)Oc2c(N)cccc2S(N)(=O)=O)[nH]1 + ClCl (chlorine) → Cc1ccc(C(=O)Oc2c(S(N)(=O)=O)ccc(Cl)c2N)[nH]1 + Cl (hydrogen chloride) | chlorination of the aromatic ring | -124 |
| C=Cc1cc(S)no1 + Cl (hydrogen chloride) → CC(Cl)c1cc(S)no1 | addition of hydrogen chloride to the C=C bond | -50 |
| C=Cc1cc(S)no1 + Cl (hydrogen chloride) → Sc1cc(CCCl)on1 | addition of hydrogen chloride to the C=C bond | -51 |
| C=Cc1cc(S)no1 + BrBr (bromine) → Sc1cc(C(Br)CBr)on1 | addition of bromine to the C=C bond | -99 |
| C=Cc1cc(S)no1 + Br (hydrogen bromide) → Sc1cc(CCBr)on1 | addition of hydrogen bromide to the C=C bond | -60 |